# Geometry and vibrations, calculated (isolated molecules, Å, at the energy minimum)

## CC(=O)Cc1cc(-c2ccncc2)[nH]n1, C11H11N3O

Harmonic vibrations (cm^-1): 20, 36, 38, 69, 96, 123, 133, 224, 299, 322, 339, 381, 396, 446, 502, 516, 543, 567, 667, 675, 695, 702, 750, 768, 812, 826, 842, 878, 901, 979, 992, 1003, 1004, 1009, 1019, 1049, 1091, 1093, 1110, 1151, 1191, 1221, 1244, 1250, 1264, 1306, 1321, 1360, 1397, 1431, 1448, 1468, 1476, 1482, 1486, 1498, 1532, 1598, 1616, 1660, 1776, 3043, 3070, 3114, 3135, 3166, 3174, 3178, 3193, 3205, 3265, 3676
Zero-point energy: 540.2 kJ/mol
Entropy at 298.15 K (vibrations below 60 cm^-1 counted as 60): 486.0 J/(mol K)
Rotational constants (GHz): 1.615, 0.274, 0.248

26
CC(=O)Cc1cc(-c2ccncc2)[nH]n1
C 0.2214 -3.5625 0.3910
N -1.6328 -0.9695 -0.8423
C 0.2801 2.0508 -0.1680
C -0.4735 3.1510 -0.5759
O 1.3824 -3.8064 0.6317
C -0.1941 -2.9603 -0.9422
N 1.1443 4.6829 0.3268
H 2.1008 1.4952 0.8445
H 2.7956 3.8400 1.2135
H -2.2514 0.9467 -0.5906
C 0.5560 -0.5018 -0.5016
C 1.4813 2.3072 0.4917
C -0.1539 0.6796 -0.4162
C -0.8814 -3.7993 1.3862
C -0.4095 -1.4905 -0.7774
H -1.3989 3.0293 -1.1221
H -1.5174 -4.6085 1.0243
H 0.5985 -3.1547 -1.6614
C 1.8645 3.6231 0.7066
C -0.0049 4.4293 -0.3022
H -0.4636 -4.0660 2.3514
H -1.5080 -2.9113 1.4687
N -1.4499 0.3450 -0.6327
H -0.5788 5.2931 -0.6111
H 1.6190 -0.6350 -0.4056
H -1.1257 -3.4071 -1.2871

## CCCOC(=O)OC[C@@H]1CO1, C7H12O4

Harmonic vibrations (cm^-1): 28, 54, 65, 84, 94, 155, 179, 231, 274, 296, 325, 371, 420, 468, 586, 717, 780, 806, 837, 883, 899, 915, 924, 962, 984, 1026, 1081, 1111, 1139, 1153, 1161, 1174, 1184, 1202, 1279, 1284, 1298, 1313, 1319, 1385, 1400, 1421, 1437, 1465, 1488, 1500, 1505, 1518, 1522, 1538, 1797, 3043, 3047, 3061, 3089, 3090, 3115, 3120, 3125, 3134, 3139, 3156, 3227
Zero-point energy: 504.7 kJ/mol
Entropy at 298.15 K (vibrations below 60 cm^-1 counted as 60): 456.3 J/(mol K)
Rotational constants (GHz): 3.586, 0.431, 0.409

23
CCCOC(=O)OC[C@@H]1CO1
C -3.3037 -1.5944 1.1282
C 1.1352 2.3855 -0.4840
O 0.0357 1.4644 -0.4896
O -0.8508 -0.4129 0.0795
H 1.7073 2.0061 -2.5744
C 2.1128 2.0466 -1.5697
H -4.2295 -2.1452 0.9740
C 0.2333 0.3424 0.2088
O 1.2157 0.0682 0.8480
H -3.3988 -0.6262 0.6413
C -0.8002 -1.6563 0.8059
H 0.6856 3.3583 -0.6638
H 0.0476 -2.2363 0.4454
H 3.8123 0.7333 -2.0520
H 3.4937 0.9690 -0.2515
H -3.1893 -1.4232 2.1990
H -0.6413 -1.4354 1.8613
O 3.3621 2.7227 -1.4571
H 1.6327 2.3786 0.4828
C 3.3308 1.3012 -1.2673
H -2.0416 -3.3426 1.0533
C -2.1130 -2.3639 0.5756
H -2.2365 -2.5398 -0.4937

## C=C[C@@H](NC(C)=O)S/C=C/C(=O)OC, C9H13NO3S

Harmonic vibrations (cm^-1): 20, 30, 36, 44, 55, 76, 97, 97, 152, 170, 190, 207, 230, 245, 288, 326, 350, 399, 432, 478, 506, 541, 606, 633, 656, 713, 720, 772, 854, 855, 940, 946, 954, 983, 983, 1018, 1030, 1054, 1056, 1061, 1186, 1186, 1195, 1224, 1257, 1266, 1280, 1322, 1341, 1346, 1407, 1453, 1478, 1479, 1496, 1496, 1508, 1531, 1642, 1689, 1764, 1766, 3058, 3065, 3095, 3138, 3147, 3149, 3158, 3159, 3180, 3181, 3207, 3250, 3626
Zero-point energy: 559.4 kJ/mol
Entropy at 298.15 K (vibrations below 60 cm^-1 counted as 60): 554.9 J/(mol K)
Rotational constants (GHz): 0.974, 0.263, 0.251

27
C=C[C@@H](NC(C)=O)S/C=C/C(=O)OC
C -2.6414 0.6597 1.6170
C -1.2486 2.5963 -1.7076
H -2.8439 0.6945 -1.5870
C 1.0919 -1.9594 -0.4397
N -1.3148 1.6842 -0.6848
C -2.0890 0.4898 -0.8281
S -1.1316 -0.8885 -1.5932
H -3.1273 0.2549 2.4920
C -2.7249 0.0312 0.4465
C 1.9650 -2.1323 0.7325
H 1.3583 -2.4698 -1.3536
H -0.5833 1.6939 0.0053
C -0.2225 3.6852 -1.5332
H 3.3360 -3.6046 2.4051
O 2.9729 -2.9790 0.4597
H -2.1101 1.5939 1.7300
C 0.0091 -1.1795 -0.3235
H 4.3438 -2.2625 1.8434
O 1.8222 -1.5932 1.8050
C 3.8710 -3.1966 1.5518
O -1.9728 2.5276 -2.6802
H -0.6770 4.6371 -1.7915
H 0.1797 3.7321 -0.5237
H -0.1884 -0.7151 0.6379
H 4.6078 -3.9021 1.1864
H -3.2740 -0.8980 0.3651
H 0.5920 3.5003 -2.2314

## C=C[C@@H](NC(C)=O)S/C=C\C(=O)OC, C9H13NO3S

Harmonic vibrations (cm^-1): 25, 31, 47, 56, 62, 70, 86, 111, 144, 151, 178, 188, 234, 275, 350, 352, 379, 388, 401, 458, 498, 571, 616, 626, 642, 692, 715, 787, 821, 828, 951, 956, 959, 967, 982, 1010, 1014, 1052, 1060, 1123, 1170, 1186, 1195, 1220, 1246, 1265, 1272, 1324, 1335, 1408, 1408, 1464, 1480, 1480, 1495, 1496, 1509, 1541, 1625, 1695, 1739, 1753, 3059, 3064, 3119, 3145, 3146, 3147, 3147, 3155, 3168, 3179, 3217, 3245, 3640
Zero-point energy: 559.8 kJ/mol
Entropy at 298.15 K (vibrations below 60 cm^-1 counted as 60): 555.1 J/(mol K)
Rotational constants (GHz): 0.979, 0.295, 0.243

27
C=C[C@@H](NC(C)=O)S/C=C\C(=O)OC
C 2.7766 1.3570 -0.5276
C 3.3298 2.5432 -0.2907
C -1.3725 -1.5041 2.3716
O -2.4289 -2.1013 2.9510
H 0.7639 2.0853 -0.4901
H -0.3743 1.1140 -4.6951
C -0.8805 0.1225 0.6058
C 1.2963 1.1439 -0.6027
H -1.4340 -0.0237 -3.8747
H -1.4945 -3.8478 3.5713
N 0.9110 0.6004 -1.8833
C -2.0851 -3.0323 3.9807
C -1.7810 -0.5628 1.3303
O -0.8457 1.9961 -2.1934
H 1.3777 -0.2285 -2.2069
H 4.4020 2.6601 -0.2381
H -2.8360 -0.4252 1.1502
C -0.4229 0.3759 -3.8981
H 0.2790 -0.4277 -4.1085
H -1.5134 -2.5387 4.7622
C -0.1548 1.0721 -2.5886
H 3.3988 0.4792 -0.6680
H -1.2245 0.8122 -0.1561
H -3.0284 -3.3994 4.3680
S 0.8446 0.0354 0.7872
O -0.2243 -1.7303 2.6846
H 2.7210 3.4245 -0.1410

## CS(=O)(=O)[C@@H]1CCC[C@H]([N+](=O)[O-])C1, C7H13NO4S

Harmonic vibrations (cm^-1): 17, 42, 86, 116, 128, 196, 216, 236, 263, 271, 301, 328, 346, 374, 462, 494, 507, 534, 559, 727, 738, 770, 784, 837, 873, 895, 922, 954, 962, 971, 975, 1024, 1062, 1097, 1119, 1151, 1168, 1180, 1217, 1261, 1287, 1304, 1312, 1336, 1353, 1363, 1374, 1382, 1385, 1392, 1395, 1414, 1461, 1467, 1496, 1499, 1501, 1517, 1612, 3032, 3042, 3053, 3055, 3056, 3064, 3097, 3099, 3111, 3118, 3122, 3166, 3180
Zero-point energy: 557.5 kJ/mol
Entropy at 298.15 K (vibrations below 60 cm^-1 counted as 60): 471.5 J/(mol K)
Rotational constants (GHz): 1.290, 0.420, 0.363

26
CS(=O)(=O)[C@@H]1CCC[C@H]([N+](=O)[O-])C1
C 1.6523 -0.0583 0.4644
C 0.2475 1.7414 1.4396
H 2.4141 1.6764 1.4782
H -0.9790 -0.7437 1.0592
H -2.0892 -2.7728 -0.2087
N 2.9630 -0.3855 -0.1925
H -1.1903 -2.5136 -1.7467
S -2.1795 -0.5227 -0.9236
H -2.9719 -2.5262 -1.7361
C -2.0781 -2.2697 -1.1717
H 1.7266 1.9933 -0.1150
H 1.6460 -0.6677 1.3659
C 0.5297 -0.4692 -0.4798
O 3.6534 -1.2491 0.3283
O -1.9415 0.1203 -2.1836
H 0.1543 1.2144 2.3931
O -3.3875 -0.2584 -0.1969
H 0.6281 0.0815 -1.4159
H 0.1922 2.8065 1.6609
C 1.5963 1.4207 0.8041
O 3.2464 0.2259 -1.2102
H -1.8650 1.5490 0.9965
C -0.9060 1.3474 0.5230
C -0.8118 -0.1362 0.1649
H 0.6124 -1.5346 -0.6982
H -0.8624 1.9311 -0.3994

## C=C(/C=C/COC)c1ccco1, C10H12O2

Harmonic vibrations (cm^-1): 34, 53, 66, 102, 147, 163, 200, 224, 255, 327, 346, 403, 488, 547, 604, 610, 634, 666, 744, 756, 833, 854, 884, 900, 910, 926, 950, 967, 1006, 1026, 1037, 1103, 1111, 1141, 1164, 1185, 1207, 1218, 1255, 1282, 1321, 1340, 1368, 1392, 1428, 1437, 1477, 1495, 1499, 1519, 1534, 1602, 1654, 1706, 2995, 2999, 3058, 3089, 3139, 3141, 3160, 3182, 3259, 3263, 3276, 3293
Zero-point energy: 520.1 kJ/mol
Entropy at 298.15 K (vibrations below 60 cm^-1 counted as 60): 455.2 J/(mol K)
Rotational constants (GHz): 1.707, 0.481, 0.403

24
C=C(/C=C/COC)c1ccco1
C 0.5917 0.9142 -2.7238
H 3.1846 -2.7324 0.7128
C -1.7555 1.5292 1.5339
O -2.3027 0.5723 2.4237
H 0.7487 -1.4943 0.7989
C 0.5318 0.5134 -1.4406
C -2.9887 -0.4574 1.7459
H 4.4635 -1.5563 -1.3965
H -3.8038 -0.0498 1.1393
H 0.2287 0.6043 1.3288
H -1.4102 1.3996 -1.1264
H -0.1597 1.5809 -3.1217
H -3.4020 -1.1159 2.5042
H -2.3239 -1.0289 1.0934
C 3.4869 -1.4016 -0.9775
C 1.5435 -0.3907 -0.9030
C 1.5547 -1.2967 0.1164
C 2.8221 -1.9556 0.0642
H -2.5313 1.9030 0.8548
C -0.6026 0.9861 0.7498
C -0.5663 0.9798 -0.5873
H -1.4266 2.3532 2.1664
H 1.3886 0.5938 -3.3766
O 2.7286 -0.4500 -1.5792